**Enthalpies of homolysis, computed (gas phase, 298.15 K, ±0.4 kcal/mol)**

CCOC(=O)C(O)CN

bond: radicals formed | enthalpy of homolysis (kcal/mol)
O-H: CCOC(=O)C([O])CN + [H] | 109.9
C-H: [CH2]COC(=O)C(O)CN + [H] | 103.9
C-O: CC[O] + NCC(O)[C]=O | 102.0
N-H: CCOC(=O)C(O)C[NH] + [H] | 101.8
C-H: C[CH]OC(=O)C(O)CN + [H] | 98.9
C-H: CCOC(=O)C(O)[CH]N + [H] | 93.2
C-O: CCOC(=O)[CH]CN + [OH] | 93.2
C-C: [CH3] + [CH2]OC(=O)C(O)CN | 91.1
C-O: [CH2]C + NCC(O)C([O])=O | 90.5
C-C: CCO[C]=O + NC[CH]O | 88.6
C-N: [CH2]C(O)C(=O)OCC + [NH2] | 88.5
C-H: CCOC(=O)[C](O)CN + [H] | 84.9
C-C: CCOC(=O)[CH]O + [CH2]N | 70.6

[N-]=[N+]=NC=CF

C-F: [CH]=CN=[N+]=[N-] + [F] | 122.2
C-H: [N-]=[N+]=NC=[C]F + [H] | 115.0
C-H: [N-]=[N+]=N[C]=CF + [H] | 109.8
C-N: [N]=[N+]=[N-] + [CH]=CF | 86.3

C#CCCC([SiH3])=S

C-H: [C]#CCCC([SiH3])=S + [H] | 133.5
C-C: [C]#C + [CH2]CC([SiH3])=S | 124.5
C-H: C#C[CH]CC([SiH3])=S + [H] | 88.7
Si-H: C#CCCC([SiH2])=S + [H] | 86.0
C-H: C#CC[CH]C([SiH3])=S + [H] | 78.3
C-C: C#CC[CH2] + [SiH3][C]=S | 77.2
C-Si: C#CCC[C]=S + [SiH3] | 76.6
C-C: C#C[CH2] + [CH2]C([SiH3])=S | 57.8